# Electron affinities of radicals, calculated (gas phase, 298.15 K, ±0.5 kcal/mol)

| radical | anion | electron affinity (kcal/mol) |
| --- | --- | --- |
| COC1CCNC1N[NH] | COC1CCNC1N[NH-] | 7.1 |
| COC1CCNC1[N]N | COC1CCNC1[N-]N | 9.1 |
| COC1CC[N]C1NN | COC1CC[N-]C1NN | 29.9 |
| CN(C)C=C[CH]C(=O)O | CN(C)C=C[CH-]C(=O)O | 30.9 |
| CC(=O)[C]1C=COC1 | CC(=O)[C-]1C=COC1 | 32.1 |
| [CH2]C(=O)C1C=COC1 | [CH2-]C(=O)C1C=COC1 | 47.6 |
| C=CCNC(=O)NC[S] | C=CCNC(=O)NC[S-] | 58.6 |
| C=CCNC(=O)[N]CS | C=CCNC(=O)[N-]CS | 64.9 |
| C=CC[N]C(=O)NCS | C=CC[N-]C(=O)NCS | 65.6 |
| COC1=NN=N[N]1 | COc1nnn[n-]1 | 83.6 |